Distorted molecules: calculated positions (Å), relaxed positions (Å), forces (eV/Å, ±0.009) and work on the way back, half of force times distance (eV); atoms in the order of the SMILES, hydrogens last

CC(=C=O)c1ccccc1:

18
positions, relaxed positions, forces, work
C -1.997 1.431 -0.868 -2.010 1.448 -0.875 -0.617 0.192 -1.466 0.011
C -1.489 0.565 0.217 -1.475 0.557 0.217 0.020 -0.584 0.901 0.002
C -2.256 0.311 1.288 -2.250 0.307 1.257 0.896 0.142 -1.469 0.025
O -2.940 0.046 2.183 -2.935 0.089 2.171 -0.288 -0.012 0.503 -0.004
C -0.138 -0.007 0.132 -0.129 -0.032 0.155 0.075 -1.258 1.638 0.035
C 0.339 -0.883 1.165 0.365 -0.860 1.174 0.555 0.944 -1.144 0.013
C 1.624 -1.394 1.094 1.636 -1.403 1.093 0.694 -0.624 -0.154 0.007
C 2.468 -1.119 -0.014 2.449 -1.136 -0.006 -0.751 -0.273 0.862 0.013
C 1.959 -0.315 -1.016 1.971 -0.318 -1.019 2.087 -0.364 -0.701 0.014
C 0.714 0.215 -0.934 0.695 0.231 -0.943 -2.191 1.932 -1.565 0.043
H -3.010 1.773 -0.655 -3.022 1.777 -0.651 0.049 -0.042 -0.083 -0.001
H -1.374 2.323 -0.968 -1.386 2.335 -0.988 -0.007 -0.070 -0.104 0.001
H -2.020 0.902 -1.877 -2.029 0.920 -1.828 0.083 0.559 1.281 0.036
H -0.248 -1.090 2.030 -0.253 -1.080 2.036 -0.469 -0.150 0.403 0.002
H 1.987 -2.081 1.880 1.994 -2.039 1.890 -0.270 0.580 -0.464 0.009
H 3.458 -1.552 -0.059 3.441 -1.559 -0.066 -0.044 0.089 -0.056 0.000
H 2.570 -0.064 -1.896 2.591 -0.101 -1.878 -0.283 -0.239 0.509 0.006
H 0.357 0.871 -1.784 0.343 0.867 -1.742 0.463 -0.821 1.112 0.022

Sum of the work: 0.234 eV. Energy above the relaxed shape: 0.238 eV

CO[C@H](F)c1ccccc1:

19
positions, relaxed positions, forces, work
C 2.145 -0.014 -2.579 2.126 0.008 -2.583 -0.507 0.369 -0.711 0.010
O 0.946 -0.035 -1.806 0.947 -0.022 -1.791 0.842 0.194 1.083 0.010
C 1.243 -0.226 -0.450 1.202 -0.247 -0.464 -2.576 -1.839 -1.035 0.079
F 1.671 -1.547 -0.293 1.694 -1.538 -0.289 0.370 0.144 0.053 0.005
C -0.044 -0.099 0.340 -0.056 -0.081 0.341 -0.068 0.798 -0.153 0.008
C -1.055 0.756 -0.072 -1.063 0.776 -0.091 -0.308 0.466 -0.847 0.014
C -2.224 0.918 0.680 -2.206 0.949 0.683 0.211 1.068 -1.101 0.017
C -2.338 0.281 1.872 -2.344 0.271 1.888 -1.303 -0.928 2.455 0.028
C -1.341 -0.587 2.339 -1.336 -0.584 2.320 0.326 0.957 -1.924 0.021
C -0.209 -0.755 1.547 -0.193 -0.759 1.550 0.686 -0.937 0.720 0.008
H 1.828 0.224 -3.611 1.815 0.254 -3.593 0.291 -0.055 0.594 0.003
H 2.812 0.764 -2.195 2.814 0.772 -2.216 0.048 -0.107 -0.167 0.001
H 2.637 -0.981 -2.579 2.622 -0.962 -2.578 0.058 -0.069 0.110 -0.001
H 2.023 0.371 -0.073 2.007 0.406 -0.108 1.112 0.969 0.172 0.005
H -0.959 1.295 -1.016 -0.956 1.292 -1.033 0.047 -0.213 0.306 -0.002
H -3.002 1.621 0.346 -2.989 1.611 0.342 0.451 -0.504 0.101 0.005
H -3.247 0.413 2.515 -3.233 0.406 2.487 0.896 -0.037 -0.780 0.017
H -1.418 -1.109 3.243 -1.440 -1.117 3.254 -0.245 -0.544 1.126 0.011
H 0.580 -1.444 1.863 0.588 -1.431 1.876 -0.333 0.266 -0.004 0.000

Sum of the work: 0.240 eV. Energy above the relaxed shape: 0.241 eV

O=CN(C(=O)O)[C@H]1CO1:

14
positions, relaxed positions, forces, work
O 2.499 0.175 -0.255 2.609 0.280 -0.272 16.832 9.998 -2.315 1.470
C 1.620 -0.424 -0.139 1.596 -0.386 -0.148 -14.791 -5.007 2.491 0.071
N 0.440 0.212 0.235 0.381 0.126 0.223 -1.824 -5.750 -0.581 0.305
C 0.175 1.571 0.565 0.143 1.487 0.565 3.431 -6.982 -1.874 0.238
O -0.877 1.627 0.953 -0.949 1.825 0.923 -8.383 4.214 3.346 0.669
O 1.174 2.283 0.437 1.184 2.285 0.453 3.137 4.205 -0.230 0.018
C -0.761 -0.821 0.371 -0.759 -0.749 0.367 2.773 2.380 3.244 0.082
C -1.668 -0.845 -0.642 -1.702 -0.882 -0.728 -3.572 -0.668 -5.930 0.328
O -0.713 -1.971 -0.439 -0.713 -1.895 -0.443 0.004 1.190 0.116 0.045
H 1.540 -1.416 -0.328 1.567 -1.460 -0.334 -0.501 -3.491 -0.409 0.071
H 1.922 1.726 0.141 1.961 1.758 0.154 0.297 0.011 -0.117 0.005
H -1.201 -0.973 1.386 -1.075 -0.896 1.391 1.169 0.270 -0.610 0.083
H -1.549 -0.302 -1.692 -1.522 -0.320 -1.634 0.151 -0.974 2.574 0.085
H -2.734 -1.193 -0.526 -2.721 -1.172 -0.516 1.276 0.607 0.296 0.016

Sum of the work: 3.487 eV. Energy above the relaxed shape: 3.340 eV

C[S@](=O)c1ccncn1:

15
positions, relaxed positions, forces, work
C -1.212 2.149 0.025 -1.212 2.149 0.025 0.007 -0.069 -0.232 0.000
S -1.681 0.583 0.774 -1.681 0.583 0.774 -1.449 -0.517 -8.120 0.000
O -1.430 0.670 2.110 -1.408 0.677 2.226 1.366 0.495 8.592 0.515
C -0.309 -0.345 0.066 -0.309 -0.345 0.066 -0.054 0.103 -0.120 0.000
C 0.596 -0.954 0.918 0.596 -0.954 0.918 -0.013 -0.002 -0.043 0.000
C 1.595 -1.690 0.294 1.595 -1.690 0.294 -0.010 0.015 0.041 0.000
N 1.679 -1.810 -1.032 1.679 -1.810 -1.032 0.019 -0.021 -0.007 0.000
C 0.741 -1.179 -1.738 0.741 -1.179 -1.738 -0.026 0.020 -0.010 0.000
N -0.263 -0.446 -1.258 -0.263 -0.446 -1.258 0.077 -0.084 -0.113 0.000
H -1.195 2.019 -1.055 -1.195 2.019 -1.055 0.017 0.066 0.013 0.000
H -0.237 2.437 0.412 -0.237 2.437 0.412 0.024 0.014 0.002 0.000
H -1.970 2.871 0.317 -1.970 2.871 0.317 -0.010 0.016 0.002 0.000
H 0.511 -0.843 1.988 0.511 -0.843 1.988 0.028 -0.021 -0.008 0.000
H 2.353 -2.201 0.872 2.353 -2.201 0.872 0.019 -0.011 0.004 0.000
H 0.800 -1.270 -2.814 0.800 -1.270 -2.814 0.006 -0.004 -0.002 0.000

Sum of the work: 0.515 eV. Energy above the relaxed shape: 0.449 eV

CC(C)C[C@H](O)[C@@H](O)S(C)(=O)=O:

28
positions, relaxed positions, forces, work
C -0.327 -0.957 2.789 -0.357 -0.980 2.788 -1.501 -0.385 -0.905 0.027
C 0.761 -0.046 2.248 0.753 -0.070 2.275 1.170 -1.368 1.175 0.028
C 1.143 0.952 3.331 1.129 0.961 3.333 -0.826 0.831 0.187 0.010
C 0.346 0.627 0.994 0.354 0.644 0.985 0.919 1.882 -1.196 0.025
C 0.028 -0.290 -0.153 0.022 -0.289 -0.163 -0.477 -0.593 -0.147 0.002
O 1.153 -1.138 -0.376 1.150 -1.121 -0.398 -0.413 -0.297 -0.832 0.007
C -0.246 0.540 -1.421 -0.259 0.509 -1.445 0.848 -2.378 -0.785 0.041
O 0.921 0.975 -2.016 0.913 0.987 -2.026 -0.709 1.525 -0.508 0.015
S -1.073 -0.603 -2.631 -1.118 -0.601 -2.589 -4.999 1.812 3.409 0.186
C -1.117 0.277 -4.101 -1.121 0.267 -4.122 0.200 0.086 -0.802 0.008
O -0.304 -1.772 -2.737 -0.293 -1.775 -2.742 1.763 -1.987 -0.563 0.014
O -2.484 -0.751 -2.150 -2.469 -0.746 -2.125 2.761 0.336 -1.064 0.008
H -1.297 -0.391 2.957 -1.273 -0.411 2.957 1.080 -0.546 -0.175 0.018
H -0.055 -1.433 3.718 -0.070 -1.436 3.734 0.190 -0.002 0.339 0.001
H -0.554 -1.790 2.072 -0.581 -1.785 2.090 0.124 0.705 0.573 0.005
H 1.675 -0.687 2.036 1.630 -0.682 2.058 -1.007 0.696 0.134 0.026
H 1.464 0.470 4.250 1.454 0.475 4.253 0.029 -0.223 -0.017 -0.001
H 0.246 1.582 3.610 0.273 1.595 3.575 0.937 -0.472 -0.377 0.016
H 1.956 1.596 3.001 1.937 1.606 2.988 -0.077 0.182 -0.005 0.002
H -0.531 1.276 1.160 -0.522 1.272 1.176 0.222 -0.184 0.060 0.002
H 1.191 1.316 0.627 1.165 1.306 0.669 -1.089 -0.810 0.575 0.030
H -0.862 -0.911 0.070 -0.859 -0.890 0.076 0.280 0.344 -0.118 0.004
H 0.879 -1.758 -1.092 0.888 -1.774 -1.061 0.321 0.442 0.682 0.008
H -0.898 1.335 -1.240 -0.945 1.337 -1.263 -1.101 1.262 0.187 0.025
H 1.591 0.368 -1.771 1.599 0.351 -1.774 1.212 -1.101 0.479 0.013
H -1.682 1.190 -3.982 -1.682 1.189 -4.001 -0.019 0.118 0.104 -0.001
H -1.589 -0.377 -4.813 -1.622 -0.393 -4.827 -0.344 -0.231 -0.255 0.009
H -0.106 0.437 -4.417 -0.097 0.458 -4.421 0.503 0.357 -0.155 0.006

Sum of the work: 0.535 eV. Energy above the relaxed shape: 0.544 eV

COC(=O)/C=C\C=C/C(C)=O:

21
positions, relaxed positions, forces, work
C 3.294 0.685 -3.242 3.294 0.685 -3.242 -0.016 -0.001 0.020 0.000
O 2.142 1.271 -2.627 2.142 1.271 -2.627 0.013 -0.014 -0.003 0.000
C 1.556 0.499 -1.694 1.556 0.499 -1.694 0.030 0.000 -0.021 0.000
O 1.964 -0.602 -1.406 1.964 -0.602 -1.406 -0.013 0.003 0.008 0.000
C 0.393 1.207 -1.121 0.393 1.207 -1.121 0.007 -0.027 0.005 0.000
C -0.426 0.738 -0.160 -0.426 0.738 -0.160 -0.009 -0.003 -0.003 0.000
C -0.316 -0.563 0.476 -0.316 -0.563 0.476 0.080 0.078 -0.101 0.000
C -1.097 -1.009 1.482 -1.097 -1.009 1.482 -0.429 0.473 0.133 0.000
C -2.206 -0.284 2.154 -2.206 -0.284 2.154 -1.277 4.668 -1.422 0.000
C -2.885 -1.047 3.263 -2.885 -1.047 3.263 -0.049 0.399 -0.199 0.000
O -2.593 0.953 1.825 -2.558 0.841 1.855 1.700 -5.616 1.551 0.368
H 3.027 -0.246 -3.736 3.027 -0.246 -3.736 -0.001 0.006 0.001 0.000
H 4.057 0.484 -2.495 4.057 0.484 -2.495 -0.003 -0.005 -0.001 0.000
H 3.643 1.416 -3.960 3.643 1.416 -3.960 0.002 0.009 -0.015 0.000
H 0.217 2.192 -1.528 0.217 2.192 -1.528 -0.001 -0.002 0.002 0.000
H -1.232 1.374 0.174 -1.232 1.374 0.174 -0.022 -0.016 0.040 0.000
H 0.461 -1.215 0.106 0.461 -1.215 0.106 0.001 -0.012 0.006 0.000
H -0.905 -2.005 1.859 -0.905 -2.005 1.859 -0.041 0.015 0.042 0.000
H -3.303 -1.977 2.873 -3.303 -1.977 2.873 0.017 0.035 -0.031 0.000
H -2.155 -1.318 4.027 -2.155 -1.318 4.027 0.017 0.029 -0.028 0.000
H -3.671 -0.441 3.699 -3.671 -0.441 3.699 -0.006 -0.019 0.015 0.000

Sum of the work: 0.368 eV. Energy above the relaxed shape: 0.419 eV